# Geometry, computed (gas phase, Å, at the energy minimum)

34
C12H12ClN3O5S
H -2.25 5.89 3.14
N 1.36 -0.99 -2.40
H -0.24 -3.93 -4.63
H 1.36 -5.18 -1.67
C 1.11 -1.10 -0.15
C -1.82 4.98 2.75
C 1.53 -1.74 -1.34
H 2.81 -3.33 -0.78
N 0.23 -3.50 -3.86
S -0.46 -3.94 -2.44
C 0.67 0.10 -0.60
C 2.05 -3.13 -1.53
O -1.09 -5.19 -2.66
C 0.96 -4.21 -1.40
C -1.34 3.50 0.93
O -0.08 2.10 4.08
C -1.90 4.67 1.40
N 0.11 1.21 -0.01
Cl -1.12 4.49 5.31
C -1.20 4.11 3.63
H 0.19 1.28 3.60
C -0.64 2.90 3.18
O 0.33 0.49 2.11
O -1.19 -2.84 -1.87
C -0.06 1.36 1.34
H 1.13 -1.46 0.86
H -0.12 1.97 -0.63
O 0.80 0.21 -1.92
H 2.51 -3.20 -2.51
H -1.44 3.27 -0.12
H -2.40 5.35 0.72
H 0.55 -4.26 -0.39
C -0.69 2.61 1.80
H 0.33 -2.49 -3.94
SMILES: NS(=O)(=O)CCc1cc(NC(=O)c2cccc(Cl)c2O)on1

29
C9H11N5O2S2
H -0.88 -3.52 -1.56
C 0.56 1.52 -2.50
H 1.42 3.84 1.64
H -1.43 -2.60 1.06
O 1.01 -3.43 0.25
H 1.54 1.93 -2.65
H 1.60 0.24 3.66
N 1.57 2.10 2.77
S 0.43 -2.24 -0.28
H 0.66 -0.17 -3.76
H -1.44 -0.97 0.34
S -0.44 3.22 -0.51
C -0.25 -1.13 2.14
O 1.24 -1.11 -0.61
N -0.35 -2.67 -1.65
C -0.48 1.92 -1.69
N -1.12 0.05 -2.79
H 0.56 -1.76 2.50
H -0.83 -1.90 -2.11
C -1.49 0.97 -1.91
C 0.15 2.27 0.87
N -0.29 1.02 1.01
C 0.23 0.29 1.99
H -1.03 -1.16 2.90
N 0.13 0.42 -3.14
C 1.07 2.82 1.76
H -2.47 0.92 -1.45
C 1.17 0.84 2.86
C -0.84 -1.71 0.85
SMILES: NS(=O)(=O)CCc1cncc(Sc2cn[nH]c2)n1

20
C5H8ClN3O2S
N -2.44 0.51 1.22
H 0.40 -2.00 -0.72
H 0.45 -2.24 1.03
H -1.46 -0.71 -1.71
H 1.75 -0.12 1.31
O 1.17 0.11 -2.10
C -2.64 0.38 -0.14
Cl -0.63 -0.37 2.98
H 1.06 2.71 -0.26
H -0.27 1.76 -0.73
H -3.48 0.83 -0.63
N -0.83 -0.75 0.34
C -1.66 -0.39 -0.70
S 1.69 0.68 -0.89
C -1.36 -0.17 1.45
N 0.65 1.79 -0.31
C 1.65 -0.60 0.33
C 0.42 -1.49 0.24
O 2.99 1.28 -0.85
H 2.54 -1.20 0.14
SMILES: NS(=O)(=O)CCn1ccnc1Cl

42
C12H22N2O4S2
H 0.82 -1.98 1.74
C -0.08 -0.32 -2.26
H 0.30 -1.53 -0.51
H 2.12 -0.09 0.33
H 1.85 1.71 -3.25
H -0.42 1.82 -2.04
C 2.36 -0.42 -1.83
H -1.85 2.66 2.32
O -0.05 2.56 4.37
C 0.26 -0.47 -0.76
C -1.27 -2.71 1.96
H 1.56 1.24 -0.68
S -0.82 1.46 3.89
H 1.40 -1.25 -3.59
H 2.65 -1.45 -1.62
H -0.05 -3.06 3.78
H 3.27 0.13 -2.08
N -2.11 2.06 3.09
H -0.51 0.56 -4.82
C 1.38 0.90 -3.82
H 1.97 0.75 -4.73
H 1.01 0.17 3.23
H -1.30 -1.74 3.95
H -1.01 -3.66 1.52
H -2.74 1.33 2.80
H -0.23 2.26 -4.44
C -0.18 -1.69 2.06
N -0.49 -0.30 1.85
H -0.72 -1.15 -2.58
C -0.08 1.25 -4.08
C -0.71 -2.35 3.30
H -1.80 0.96 -2.72
H -2.25 -2.34 1.71
C -0.71 1.01 -2.71
C 0.23 0.67 2.66
O -1.33 0.46 4.76
O -2.20 -0.49 0.04
O -0.92 1.61 0.35
S -0.98 0.18 0.34
C 1.64 0.16 -0.61
H 0.66 1.47 2.07
C 1.32 -0.37 -2.96
SMILES: NS(=O)(=O)CN(C1CC1)S(=O)(=O)[C@@H]1CC[C@@H]2CCC[C@@H]21